Calculated positions (Å), displacements from the relaxed shape (Å), forces (kJ/mol/Å, ±0.9) and work on the way back, half of force times distance (kJ/mol), distorted molecules. Atoms in the order of the SMILES, hydrogens last

O=C(CC(F)F)O/N=C\C1CCC1

24
positions, displacements, forces, work
O -0.914 -0.195 -2.871 0.006 -0.036 -0.002 5.3 13.4 17.1 0.2
C -1.284 -0.297 -1.734 0.004 0.002 0.005 -16.4 -40.1 -42.8 0.2
C -2.632 -0.853 -1.352 -0.001 -0.003 -0.011 43.2 51.9 112.1 0.7
C -3.507 -0.980 -2.522 0.015 0.006 0.026 -177.3 1.4 -94.8 2.6
F -4.639 -1.712 -2.190 -0.010 -0.017 0.008 58.7 46.7 9.7 0.7
F -3.959 0.243 -2.961 -0.014 0.004 -0.013 31.4 -51.2 42.4 0.6
O -0.440 0.072 -0.747 -0.016 0.022 -0.003 2.6 0.1 46.0 0.1
N -0.922 -0.220 0.597 -0.008 0.012 0.037 -230.8 -96.0 -292.5 5.1
C -0.071 0.148 1.395 -0.016 -0.013 -0.024 278.7 128.7 276.0 6.4
C 1.276 0.791 1.106 0.021 -0.013 -0.034 -164.5 49.2 95.6 3.7
C 2.183 1.085 2.322 -0.015 -0.024 0.000 17.4 29.1 -19.3 0.5
C 3.373 0.708 1.418 -0.010 0.004 0.000 -74.2 35.6 -62.8 -0.4
C 2.365 -0.078 0.543 -0.021 -0.012 0.017 115.2 84.0 -136.2 2.9
H -3.079 -0.210 -0.595 0.034 0.001 0.010 -13.3 -2.3 -9.6 0.3
H -2.514 -1.818 -0.871 -0.020 0.005 0.002 10.1 -16.1 -2.2 0.1
H -3.081 -1.479 -3.368 -0.030 -0.005 0.028 42.1 -15.4 -37.1 1.1
H -0.355 -0.040 2.444 0.004 -0.005 0.003 16.8 8.5 -44.4 0.1
H 1.107 1.720 0.539 0.003 0.035 0.022 15.4 -47.1 -3.0 0.8
H 2.188 2.093 2.718 0.006 -0.019 -0.020 -15.9 7.7 17.0 0.3
H 2.041 0.362 3.123 -0.013 -0.022 -0.002 -1.7 -2.7 1.0 0.0
H 3.782 1.571 0.881 -0.009 0.004 -0.015 -15.7 -17.3 17.1 0.1
H 4.153 0.146 1.843 -0.043 0.002 -0.029 103.2 -59.1 56.4 3.1
H 2.514 -0.043 -0.540 0.008 -0.019 0.013 -10.3 -11.1 19.5 -0.2
H 2.301 -1.086 0.860 0.011 0.019 0.021 -20.1 -98.1 34.8 0.7

Sum of the work: 29.4 kJ/mol. Energy above the relaxed shape: 28.8 kJ/mol

COCc1cccc(CCC(=O)O)c1

28
positions, displacements, forces, work
C -1.410 2.092 2.110 0.000 0.000 0.000 -1.2 -0.4 0.0 0.0
O -0.694 1.426 3.128 0.000 0.000 0.000 -0.4 0.0 0.5 0.0
C 0.557 0.950 2.669 0.000 0.000 0.000 9.7 10.2 -9.0 0.0
C 0.422 -0.170 1.668 0.000 0.000 0.000 -81.0 -81.3 112.2 0.0
C -0.302 -1.336 2.098 -0.034 -0.006 0.079 259.0 45.7 -624.9 29.2
C -0.417 -2.356 1.096 0.000 0.000 0.000 -26.4 65.2 154.3 0.0
C 0.122 -2.230 -0.181 0.000 0.000 0.000 0.1 17.1 23.1 0.0
C 0.815 -1.079 -0.549 0.000 0.000 0.000 0.7 1.1 -3.0 0.0
C 1.352 -0.929 -1.948 0.000 0.000 0.000 -0.6 0.6 0.3 0.0
C 0.264 -0.531 -2.942 0.000 0.000 0.000 2.3 0.9 0.5 0.0
C -0.216 0.879 -2.732 0.000 0.000 0.000 0.9 2.6 2.1 0.0
O 0.403 1.760 -2.195 0.000 0.000 0.000 -0.9 -1.7 -1.4 0.0
O -1.444 1.073 -3.254 0.000 0.000 0.000 -0.9 1.4 -0.9 0.0
C 0.955 -0.055 0.389 0.000 0.000 0.000 -14.5 -20.9 13.2 0.0
H -1.631 1.427 1.271 0.000 0.000 0.000 0.0 0.1 0.7 0.0
H -0.845 2.952 1.735 0.000 0.000 0.000 0.2 -0.3 -0.3 0.0
H -2.341 2.437 2.550 0.000 0.000 0.000 0.4 0.4 0.1 0.0
H 1.080 0.602 3.559 0.000 0.000 0.000 -0.2 0.6 0.1 0.0
H 1.135 1.770 2.228 0.000 0.000 0.000 1.7 4.5 1.6 0.0
H -0.692 -1.417 3.009 0.000 0.000 0.000 -143.6 -29.9 334.3 0.0
H -0.948 -3.257 1.369 0.000 0.000 0.000 -0.7 -10.7 -12.0 0.0
H 0.005 -3.036 -0.896 0.000 0.000 0.000 -1.3 -1.0 4.2 0.0
H 1.785 -1.875 -2.275 0.000 0.000 0.000 0.5 -0.6 -0.2 0.0
H 2.142 -0.179 -1.966 0.000 0.000 0.000 -0.4 -0.6 -0.1 0.0
H -0.590 -1.204 -2.888 0.000 0.000 0.000 -1.9 -0.5 -0.2 0.0
H 0.641 -0.578 -3.967 0.000 0.000 0.000 0.2 -0.2 0.6 0.0
H -1.655 2.005 -3.113 0.000 0.000 0.000 0.7 -1.9 0.3 0.0
H 1.473 0.853 0.104 0.000 0.000 0.000 -2.4 -0.2 4.3 0.0

Sum of the work: 29.2 kJ/mol. Energy above the relaxed shape: 28.2 kJ/mol